# Calculated enthalpies of isomers (gas phase, 298.15 K, ±0.9 kJ/mol)

## C8H12F2

isomer: enthalpy above the lowest of these (kJ/mol)
- FC(F)[C@H]1CC[C@@H]1C1CC1: 0
- FC(F)[C@H]1CC[C@H]1C1CC1: 5

## C11H21BrN2O

- NN[C@]12CCCCC[C@H]1CCC[C@@H](Br)O2: 0
- NN[C@]12CCCCC[C@@H]1CCC[C@H](Br)O2: 13
- NN[C@]12CCCCC[C@@H]1CCC[C@@H](Br)O2: 18
- NN[C@]12CCCCC[C@H]1CCC[C@H](Br)O2: 23